Geometry and vibrations, computed (isolated molecules, Å, at the energy minimum)

**C/N=C(/N)CCC#N, C5H9N3**

Vibrational wavenumbers, cm⁻¹: 50, 72, 100, 155, 241, 256, 321, 364, 411, 458, 535, 564, 627, 719, 773, 840, 949, 1003, 1033, 1049, 1108, 1139, 1178, 1236, 1260, 1338, 1363, 1412, 1444, 1480, 1490, 1509, 1524, 1647, 1729, 2296, 2998, 3056, 3069, 3076, 3118, 3127, 3133, 3556, 3669
Zero-point energy: 3.873 eV
Entropy at 298.15 K (vibrations below 60 cm^-1 counted as 60): 392.0 J/(mol K)
Rotational constants (GHz): 3.555, 1.346, 1.115

17
C/N=C(/N)CCC#N C5H9N3
C -0.83 -2.09 -0.62
N 0.53 -1.61 -0.45
C 0.74 -0.35 -0.45
N 2.04 0.12 -0.39
C -0.32 0.73 -0.55
C -0.83 1.17 0.83
C 0.22 1.84 1.60
N 1.08 2.37 2.16
H -1.21 -1.88 -1.63
H -1.53 -1.66 0.10
H -0.83 -3.17 -0.49
H 2.17 1.00 0.08
H 2.70 -0.59 -0.12
H 0.09 1.59 -1.08
H -1.16 0.36 -1.12
H -1.18 0.31 1.40
H -1.66 1.86 0.72

**C/N=C(\N)CCC#N, C5H9N3**

Vibrational wavenumbers, cm⁻¹: 56, 76, 116, 176, 217, 242, 326, 371, 406, 425, 440, 519, 611, 646, 786, 867, 950, 1038, 1039, 1074, 1108, 1126, 1194, 1198, 1270, 1322, 1341, 1427, 1444, 1474, 1490, 1502, 1519, 1654, 1733, 2298, 2984, 3042, 3043, 3083, 3093, 3134, 3140, 3594, 3709
Zero-point energy: 3.862 eV
Entropy at 298.15 K (vibrations below 60 cm^-1 counted as 60): 393.6 J/(mol K)
Rotational constants (GHz): 5.617, 0.912, 0.796

17
C/N=C(\N)CCC#N C5H9N3
C 2.39 -0.81 0.39
N 1.13 -0.09 0.48
C 0.22 -0.43 -0.34
N 0.31 -1.44 -1.27
C -1.12 0.26 -0.31
C -1.22 1.27 0.83
C -2.51 1.94 0.82
N -3.54 2.47 0.79
H 3.07 -0.45 1.15
H 2.25 -1.89 0.54
H 2.87 -0.67 -0.59
H -0.37 -1.45 -2.02
H 1.23 -1.75 -1.54
H -1.29 0.77 -1.26
H -1.91 -0.49 -0.21
H -0.42 2.00 0.75
H -1.08 0.77 1.79